Geometry (computed, isolated molecules, Å, at the energy minimum)

**CB(C)Cc1ccc(N)cc1, C9H14BN**

Rotational constants (GHz): 2.242, 0.615, 0.560

25
CB(C)Cc1ccc(N)cc1
H 1.4375 1.6983 -1.3534
C -1.3688 0.6040 0.1888
H 0.8358 2.2378 2.4085
H -0.9141 -2.2889 -2.3063
C -2.2039 -1.4258 -0.8231
H 0.7291 0.4933 2.5829
H -4.0884 -2.1502 -0.6304
C -1.0488 -1.4767 -1.6032
C 1.3830 1.3085 2.2512
H -1.5073 1.4137 0.8941
C 0.8804 1.6032 -0.4204
H 0.8117 -0.5563 -2.1057
C -0.0722 -0.4968 -1.4834
C -0.2116 0.5675 -0.5917
C -2.3513 -0.3700 0.0775
N -3.1626 -2.4431 -0.8952
H -3.2392 -0.3135 0.6946
H 3.8365 0.7106 0.3181
H 0.4333 2.5682 -0.1797
H 3.1887 -0.6566 1.2019
H -3.1785 -2.9258 -1.7783
H 2.8510 -0.4606 -0.5327
H 2.2495 1.2832 2.9134
C 2.9554 0.0629 0.4175
B 1.7548 1.0133 0.7550

**CNN[C@H](c1cnncn1)c1ncnc(CNC(C)C)n1, C12H19N9**

Rotational constants (GHz): 0.476, 0.163, 0.129

40
CNN[C@H](c1cnncn1)c1ncnc(CNC(C)C)n1
H 1.3408 2.0859 -4.8883
C 1.9850 2.8773 -4.5085
N 1.6709 -0.5193 -1.8456
C 0.6759 0.2491 -1.3857
C 0.3994 1.5029 -2.1844
C 0.2465 -1.1449 0.3269
H -3.9393 2.5645 -1.8270
H -0.8190 -0.5548 2.0373
C -0.0617 -4.2434 3.9824
C 1.8788 -1.6212 -1.1359
C -0.8336 -3.1287 3.3006
H 0.5806 -3.0914 1.8279
H 2.6689 -2.2809 -1.4702
H -1.6698 -3.5727 2.7359
H -2.0081 -1.3830 3.8566
N 1.5068 3.3090 -3.2035
H 0.3580 -4.9345 3.2507
N 1.1992 -1.9942 -0.0528
N 0.0721 -2.4259 2.3972
H -1.5496 -1.8662 1.1275
C -2.9304 2.7467 -1.4850
C -0.5569 3.2580 -0.6084
H 0.7571 -3.8247 4.5667
N -1.9519 2.0350 -2.0627
H 1.9297 3.7166 -5.1987
C -1.4125 -2.1657 4.3247
N -0.0536 -0.0052 -0.3094
H 3.0155 2.5034 -4.4852
C -0.5902 -1.4867 1.5213
H 0.4272 3.4920 -0.2318
H -2.0569 -2.6998 5.0220
N -1.5719 3.9228 -0.0821
H -0.7118 -4.8094 4.6480
H 2.3948 1.6655 -2.4326
C -0.7410 2.2945 -1.6071
H -0.6042 -1.6947 4.8841
N 1.6240 2.2926 -2.2117
H 0.0860 1.1775 -3.1846
N -2.8041 3.6584 -0.5329
H 2.0491 4.0954 -2.8757

**FC(F)(F)c1cccc(OCS)c1, C8H7F3OS**

Rotational constants (GHz): 1.023, 0.451, 0.346

20
FC(F)(F)c1cccc(OCS)c1
F -2.1427 -2.1596 0.8130
C -0.6391 2.2945 0.4983
H 0.9686 2.6515 -0.8899
S 2.7297 -1.9415 -0.6076
H -0.8038 3.3428 0.7005
C -1.4269 1.3341 1.1282
F -1.3961 -1.4449 2.6980
C 0.5701 0.5679 -0.6644
H 3.8977 -1.3209 -0.7999
C -1.1967 -0.0034 0.8502
F -3.2139 -0.6304 1.8888
C -0.2002 -0.4040 -0.0384
C -1.9915 -1.0592 1.5604
O 1.5520 0.3101 -1.5743
H 2.4356 -0.9946 -2.7924
C 1.8352 -1.0316 -1.8911
H -0.0478 -1.4564 -0.2146
H -2.2062 1.6214 1.8171
C 0.3526 1.9184 -0.3901
H 0.9234 -1.5942 -2.0919